Calculated enthalpies of homolysis of CS(=O)(=O)C(=S)CCC#N (isolated molecules, 298.15 K, ±2 kJ/mol)

bond	radicals formed	enthalpy of homolysis (kJ/mol)
C-S	methyl radical, [CH3] + N#CCCC(=S)[S](=O)=O	309
C-S	C[S](=O)=O + N#CCC[C]=S	256
C-C	CS(=O)(=O)[C]=S + [CH2]CC#N	362
C-C	[CH2]C(=S)S(C)(=O)=O + [CH2]C#N	265
C-C	[CH2]CC(=S)S(C)(=O)=O + [C]#N	501
C-H	[CH2]S(=O)(=O)C(=S)CCC#N + hydrogen atom, [H]	435
C-H	CS(=O)(=O)C(=S)[CH]CC#N + hydrogen atom, [H]	346
C-H	CS(=O)(=O)C(=S)C[CH]C#N + hydrogen atom, [H]	392